Computed enthalpies of homolysis of C#Cc1cc(C(C)=O)ccn1 (isolated molecules, 298.15 K, ±0.02 eV):

| bond | radicals formed | enthalpy of homolysis (eV) |
| --- | --- | --- |
| C-C | [C]#C + CC(=O)c1c[c]ncc1 | 5.775 |
| C-H | [C]#Cc1cc(C(C)=O)ccn1 + [H] (hydrogen atom) | 5.764 |
| C-H | C#Cc1cc(C(C)=O)[c]cn1 + [H] (hydrogen atom) | 4.908 |
| C-H | C#Cc1[c]c(C(C)=O)ccn1 + [H] (hydrogen atom) | 4.904 |
| C-H | C#Cc1cc(C(C)=O)c[c]n1 + [H] (hydrogen atom) | 4.674 |
| C-H | C#Cc1cc(C([CH2])=O)ccn1 + [H] (hydrogen atom) | 4.182 |
| C-C | C#Cc1c[c]ccn1 + C[C]=O (acetyl radical) | 4.169 |
| C-C | C#Cc1cc([C]=O)ccn1 + [CH3] (methyl radical) | 3.747 |